## Bonds broken and formed (computed, gas phase, 298.15 K, bond dissociation enthalpies in kcal/mol, ±0.5 kcal/mol)

NC(=O)CC(=O)C=CCS + O (water) → O=C(O)C=CCS + CC(N)=O (acetamide); broken C-C in NC(=O)CC(=O)C=CCS 81.2, O-H in O (water) 118.6; formed C-O in O=C(O)C=CCS 108.7, C-H in CC(N)=O (acetamide) 98.5; ΔH 199.8 - 207.2 = -7.4 kcal/mol

C#CC=CC(=O)OCc1ccc(C(F)(F)F)cc1 + O (water) → OCc1ccc(C(F)(F)F)cc1 + C#CC=CC(=O)O; broken C-O in C#CC=CC(=O)OCc1ccc(C(F)(F)F)cc1 77.2, O-H in O (water) 118.6; formed C-O in OCc1ccc(C(F)(F)F)cc1 80.8, O-H in C#CC=CC(=O)O 110.4; ΔH 195.8 - 191.2 = 4.6 kcal/mol

CC(=O)OCC(=O)N(C)CCC#N + N (ammonia) → CC(=O)OCC(N)=O + CNCCC#N; broken C-N in CC(=O)OCC(=O)N(C)CCC#N 91.6, N-H in N (ammonia) 107.2; formed C-N in CC(=O)OCC(N)=O 99.9, N-H in CNCCC#N 94.6; ΔH 198.8 - 194.5 = 4.3 kcal/mol

NCC(O)Cc1nn[nH]n1 + [H][H] (hydrogen) → N (ammonia) + CC(O)Cc1nn[nH]n1; broken N-C in NCC(O)Cc1nn[nH]n1 88.3, H-H in [H][H] (hydrogen) 104.1; formed N-H in N (ammonia) 107.2, C-H in CC(O)Cc1nn[nH]n1 103.9; ΔH 192.4 - 211.1 = -18.7 kcal/mol

C=CC(O)C(F)(F)F + CCl (chloromethane) → C (methane) + OC(C=CCl)C(F)(F)F; broken H-C in C=CC(O)C(F)(F)F 112.0, C-Cl in CCl (chloromethane) 83.6; formed H-C in C (methane) 104.7, C-Cl in OC(C=CCl)C(F)(F)F 95.0; ΔH 195.6 - 199.7 = -4.1 kcal/mol